Computed geometry (gas phase, Å, at the energy minimum)

**O/N=C/[C@@H]1Oc2nc[nH]c2[C@@H]1/C=N/[C@H]1CCC[C@H]2SCCC[C@H]2S1, C16H22N4O2S2**

Rotational constants (GHz): 0.411, 0.092, 0.084

46
O/N=C/[C@@H]1Oc2nc[nH]c2[C@@H]1/C=N/[C@H]1CCC[C@H]2SCCC[C@H]2S1 C16H22N4O2S2
C -4.875 -1.543 -1.311
H 5.040 1.955 -0.192
H -2.121 -2.852 -2.006
C -4.131 -3.455 -1.688
C -1.996 0.558 -1.034
H 2.138 -1.490 1.809
H 6.386 -0.704 -0.755
N -4.282 1.975 0.997
C 0.027 0.244 0.057
H -0.215 -1.151 1.647
C -4.298 0.794 0.527
S 4.722 -1.096 0.865
H 5.804 1.390 -1.659
H -4.020 -4.520 -1.789
H 2.330 1.530 -0.085
H 0.874 0.242 3.421
H 6.622 0.374 0.620
C -3.572 -1.347 -1.603
H 0.118 1.330 -0.084
N -1.160 -0.285 -0.587
H -1.823 1.638 -0.973
H -3.276 0.476 -2.712
C -0.053 -0.077 1.542
C 5.878 -0.036 -0.060
H -4.108 -0.079 1.146
C -4.563 0.614 -0.933
O -5.589 -0.403 -1.072
H 1.364 1.409 2.223
N -3.083 -2.599 -1.876
S 1.425 -0.527 -0.818
H -4.947 1.537 -1.356
H -4.053 2.885 2.606
C 5.166 1.079 -0.831
H 2.972 -0.597 3.064
C 2.422 -0.486 2.129
C 3.809 0.627 -1.355
H 3.920 -0.355 -1.822
O -3.974 1.960 2.363
N -5.257 -2.839 -1.352
H -0.947 0.425 1.925
C 1.156 0.345 2.372
H 3.437 1.305 -2.122
C 2.769 0.538 -0.230
C 3.390 0.108 1.112
H 3.841 0.999 1.559
C -3.266 0.101 -1.681

**O/N=C/[C@@H]1Oc2nc[nH]c2[C@@H]1/C=N\[C@@H]1CCC[C@@H]2SCCC[C@H]2S1, C16H22N4O2S2**

Rotational constants (GHz): 0.371, 0.135, 0.109

46
O/N=C/[C@@H]1Oc2nc[nH]c2[C@@H]1/C=N\[C@@H]1CCC[C@@H]2SCCC[C@H]2S1 C16H22N4O2S2
H -3.590 -1.299 2.943
C -0.887 -2.787 -1.838
H 3.720 0.151 -0.044
C -3.600 -3.002 0.309
H 2.799 2.462 0.512
C 2.904 0.032 -0.765
N -1.215 0.598 0.405
N -0.017 -1.863 -1.916
H 0.834 0.628 -0.922
H 1.468 2.752 2.389
S 1.278 0.012 1.338
H -5.829 -2.313 2.401
C 1.931 2.302 -0.136
H 0.988 4.174 0.184
C -0.431 0.575 1.636
H 4.561 2.163 -1.451
C -0.518 1.939 2.321
C 0.757 3.128 0.394
H -0.661 -1.974 1.125
C 3.758 1.956 -2.162
N -4.896 -3.132 0.669
H -1.119 -3.431 -2.681
C -1.680 -0.489 -0.063
H -1.135 -3.908 -0.053
H 0.190 3.938 2.303
S 2.339 2.996 -1.770
O -2.958 -3.380 -0.828
H -1.523 2.319 2.127
N -3.767 -1.826 2.108
H 2.654 -1.030 -0.790
C -4.956 -2.413 1.780
C 3.390 0.483 -2.138
H -0.812 -0.183 2.330
C -1.559 -1.879 0.520
H 4.096 2.265 -3.150
H -0.431 1.788 3.400
O 0.562 -1.832 -3.184
H 2.615 0.318 -2.891
H -2.292 -0.409 -0.960
H 4.256 -0.119 -2.424
C -1.576 -3.032 -0.540
H -0.145 2.878 -0.167
C -2.858 -2.257 1.165
C 0.518 2.978 1.902
C 1.681 0.801 -0.256
H 1.157 -1.079 -3.127

**O/N=C\[C@@H]1S[C@@H]2CCC[C@@]2(C(F)(F)F)C[C@H]1CSc1ccccc1, C17H20F3NOS2**

Rotational constants (GHz): 0.276, 0.180, 0.138

44
O/N=C\[C@@H]1S[C@@H]2CCC[C@@]2(C(F)(F)F)C[C@H]1CSc1ccccc1 C17H20F3NOS2
C 0.859 -1.972 -0.883
O -2.529 3.613 -0.450
C -1.358 1.188 -0.790
C -0.245 -0.402 -2.639
C -0.732 -1.420 4.538
H 0.617 2.932 0.303
H -0.580 -2.366 -3.484
S 1.456 1.830 2.206
S -1.849 -0.214 -1.857
H -0.649 -1.062 -4.664
H -1.171 2.049 -1.432
H 1.685 -2.587 -4.040
H 0.765 -2.751 3.766
H -0.007 0.579 -3.066
C 1.393 -1.542 -3.968
H -1.254 -2.193 5.083
H -2.076 0.141 5.151
H 1.376 1.373 -1.400
C 2.057 -0.863 -2.742
C 1.120 0.518 -0.765
H 1.943 -0.981 2.498
H -3.091 4.360 -0.233
N -3.138 2.572 0.268
C 0.404 -1.733 3.802
H -0.363 0.080 0.746
C 0.207 2.129 0.920
H 2.900 -1.429 -2.351
C 0.610 0.574 3.127
C -0.111 0.898 0.070
C -1.196 -0.107 4.574
H -2.979 0.630 0.632
F -0.175 -2.052 -0.045
H 1.963 0.362 -0.092
C -2.548 1.457 0.079
F 1.968 -2.098 -0.128
C -0.137 -1.414 -3.771
H 2.426 0.127 -3.009
C 0.935 -0.680 -1.697
H 1.709 -1.052 -4.887
H -0.871 1.914 3.916
F 0.808 -3.068 -1.656
H -0.691 2.513 1.401
C -0.524 0.890 3.878
C 1.073 -0.740 3.092

**O/N=C\[C@@H]1S[C@@H]2CCC[C@]2(C(F)(F)F)C[C@H]1CSc1ccccc1, C17H20F3NOS2**

Rotational constants (GHz): 0.270, 0.174, 0.142

44
O/N=C\[C@@H]1S[C@@H]2CCC[C@]2(C(F)(F)F)C[C@H]1CSc1ccccc1 C17H20F3NOS2
H 1.371 1.456 -2.650
H 0.410 -2.406 2.439
H 2.771 1.084 -0.388
H -3.738 -1.682 -1.635
H -0.041 -0.037 -0.429
C 0.320 0.952 2.086
H -4.959 -0.760 0.315
H -0.057 -2.587 -1.050
H -2.459 2.722 0.204
H -1.917 -0.406 -2.675
C -2.064 1.246 -1.299
F 2.775 2.571 2.114
H 0.402 1.832 2.722
F 2.740 0.933 3.512
C -3.803 1.049 0.367
C 1.739 1.085 -0.029
C 1.674 0.595 1.421
O 1.327 -1.915 -3.864
C 2.804 1.234 2.204
N 0.446 -2.543 -2.965
H -1.201 -0.328 3.003
F 4.008 0.838 1.776
C 1.772 -0.959 1.541
C 0.373 -1.435 1.950
H 1.371 2.111 -0.066
S 2.540 -1.787 0.133
C -4.155 -0.198 -0.137
H 2.458 -1.205 2.354
C -2.433 0.003 -1.818
C 1.598 -1.114 -1.279
C 0.511 0.926 -2.236
H -4.331 1.461 1.215
H -0.403 1.187 1.304
S -0.748 2.206 -1.990
C 0.891 0.209 -0.942
C -3.466 -0.717 -1.230
H -0.272 -1.528 1.075
H 0.367 -0.350 3.814
H 2.345 -0.934 -2.052
H 0.174 0.221 -2.994
C 0.612 -2.129 -1.769
C -0.124 -0.302 2.841
C -2.755 1.765 -0.204
H 1.127 -2.366 -4.687